**Tautomeric equilibria (computed, gas phase, 298.15 K, from a machine-learned potential, ±3 kJ/mol)**

{"tautomer_a": "CC(C)(C)c1cc2cccc([N+](=O)[O-])c2[nH]1", "tautomer_b": "CC(C)(C)C1=CC2=CC=CC([N+](=O)[O-])C2=N1", "delta_h_a_to_b_kj_per_mol": 175, "delta_g_a_to_b_kj_per_mol": 171}
{"tautomer_a": "CC(C)CNC(=O)C(C=O)CC1CC1", "tautomer_b": "CC(C)CN=C(O)C(C=O)CC1CC1", "delta_h_a_to_b_kj_per_mol": 63, "delta_g_a_to_b_kj_per_mol": 62}
{"tautomer_a": "CC(C)CNC(=O)C(C=O)CC1CC1", "tautomer_b": "CC(C)CNC(O)=C(C=O)CC1CC1", "delta_h_a_to_b_kj_per_mol": 12, "delta_g_a_to_b_kj_per_mol": 14}
{"tautomer_a": "CC(C)CNC(=O)C(C=O)CC1CC1", "tautomer_b": "CC(C)CNC(=O)C(=CO)CC1CC1", "delta_h_a_to_b_kj_per_mol": -4, "delta_g_a_to_b_kj_per_mol": -2}
{"tautomer_a": "CC(C)CNC(=O)C(C=O)CC1CC1", "tautomer_b": "CC(C)CN=C(O)C(=CO)CC1CC1", "delta_h_a_to_b_kj_per_mol": 58, "delta_g_a_to_b_kj_per_mol": 60}
{"tautomer_a": "Nc1noc(B(O)O)n1", "tautomer_b": "N=c1nc(B(O)O)o[nH]1", "delta_h_a_to_b_kj_per_mol": 89, "delta_g_a_to_b_kj_per_mol": 90}